Electron affinities of radicals (computed, isolated molecules, 298.15 K, from a machine-learned potential, ±2 kJ/mol)

radical: anion, electron affinity (kJ/mol)
- [O]NC12CCCCC1CSCC2: [O-]NC12CCCCC1CSCC2, 76.3
- O[N]C12CCCCC1CSCC2: O[N-]C12CCCCC1CSCC2, 71.0
- [CH2]S(=O)(=O)OCCl: [CH2-]S(=O)(=O)OCCl, 276.8
- CC(C)(C)C=C[C](C=O)c1ccc(N)cc1: CC(C)(C)C=C[C-](C=O)c1ccc(N)cc1, 179.0
- CC(C)(C)C=CC(C=O)c1ccc([NH])cc1: CC(C)(C)C=CC(C=O)c1ccc([NH-])cc1, 187.2
- CSC1(C[O])CC1: CSC1(C[O-])CC1, 208.3
- [CH2]C(=O)NCOC(=O)C(N)Br: [CH2-]C(=O)NCOC(=O)C(N)Br, 211.8
- CC(=O)[N]COC(=O)C(N)Br: CC(=O)[N-]COC(=O)C(N)Br, 312.4
- CC(=O)NCOC(=O)[C](N)Br: CC(=O)NCOC(=O)[C-](N)Br, 174.1
- CCC1CCC(B([O])OCCO)CN1: CCC1CCC(B([O-])OCCO)CN1, 350.2
- O=C([CH]P(=O)(O)O)NCC(F)(F)F: O=C([CH-]P(=O)(O)O)NCC(F)(F)F, 316.1
- [O]P(=O)(O)CC(=O)NCC(F)(F)F: O=C(CP(=O)([O-])O)NCC(F)(F)F, 472.9
- Cc1ccc2nc([O])[nH]c2c1: Cc1ccc2nc([O-])[nH]c2c1, 250.5
- Cc1ccc2c(c1)[N]C(O)=N2: Cc1ccc2nc(O)[n-]c2c1, 279.1
- [CH2]C(=O)c1cc(C(C)C)ccc1C(C)(C)C: [CH2-]C(=O)c1cc(C(C)C)ccc1C(C)(C)C, 214.0